Relaxed molecules, calculated positions (Å). Atoms in the order of the SMILES, hydrogens last

atom x y z
C1 1.468 -0.382 2.108
C2 0.297 0.204 1.383
O3 -0.576 0.870 1.862
O4 0.349 -0.135 0.061
C5 -0.667 0.331 -0.742
C6 -0.668 0.013 -2.034
S7 -1.847 0.748 -3.112
H8 2.390 -0.090 1.613
H9 1.461 -0.039 3.135
H10 1.403 -1.468 2.076
H11 -1.406 0.951 -0.257
H12 0.107 -0.615 -2.451
H13 -2.311 -0.388 -3.646

SMILES: CC(=O)O/C=C/S

atom x y z
C1 1.874 0.085 -2.114
C2 1.954 -1.026 -1.113
C3 1.162 -1.214 -0.048
C4 0.007 -0.406 0.367
C5 -0.884 0.166 -0.541
C6 -1.968 0.916 -0.095
C7 -2.196 1.119 1.263
C8 -3.355 1.943 1.746
C9 -1.314 0.529 2.172
C10 -0.240 -0.228 1.734
C11 3.063 -2.003 -1.320
F12 2.970 -2.567 -2.559
F13 4.272 -1.373 -1.287
H14 1.361 -0.240 -3.021
H15 2.877 0.394 -2.403
H16 1.346 0.944 -1.707
H17 1.406 -2.040 0.613
H18 -0.751 0.003 -1.600
H19 -2.650 1.345 -0.817
H20 -3.937 1.402 2.490
H21 -4.015 2.209 0.923
H22 -3.007 2.867 2.210
H23 -1.478 0.659 3.235
H24 0.427 -0.684 2.455
H25 3.079 -2.804 -0.583

SMILES: C/C(=C\c1ccc(C)cc1)C(F)F

atom x y z
C1 1.387 3.204 -0.561
C2 0.896 2.110 -1.141
C3 0.761 0.777 -0.456
C4 1.819 -0.135 -1.046
O5 1.590 -1.102 -1.731
C6 -0.652 0.218 -0.594
C7 -0.860 -1.108 0.146
C8 -0.510 -1.014 1.602
C9 0.417 -1.769 2.192
C10 -2.296 -1.568 0.007
F11 -3.148 -0.659 0.559
F12 -2.638 -1.678 -1.303
H13 1.469 4.136 -1.101
H14 1.709 3.196 0.472
H15 0.578 2.145 -2.178
H16 1.025 0.910 0.597
H17 2.858 0.169 -0.829
H18 -1.353 0.960 -0.210
H19 -0.877 0.069 -1.650
H20 -0.247 -1.880 -0.320
H21 -1.056 -0.278 2.183
H22 0.637 -1.665 3.244
H23 0.975 -2.508 1.634
H24 -2.482 -2.529 0.485

SMILES: C=C[C@H](C=O)C[C@@H](C=C)C(F)F

atom x y z
C1 -0.909 -1.851 2.032
C2 -1.320 -0.853 0.946
C3 -1.818 -1.632 -0.272
C4 -2.477 -0.019 1.500
C5 -0.123 0.071 0.602
C6 -0.461 1.169 -0.412
C7 0.720 2.107 -0.644
C8 1.978 1.370 -1.104
C9 1.844 0.840 -2.528
C10 2.301 0.259 -0.105
C11 1.123 -0.684 0.128
H12 -0.488 -1.333 2.896
H13 -1.779 -2.416 2.368
H14 -0.172 -2.567 1.670
H15 -1.041 -2.278 -0.683
H16 -2.656 -2.269 0.015
H17 -2.165 -0.969 -1.062
H18 -2.908 0.636 0.744
H19 -2.147 0.599 2.338
H20 -3.273 -0.675 1.858
H21 0.146 0.575 1.541
H22 -1.313 1.756 -0.068
H23 -0.758 0.712 -1.359
H24 0.449 2.874 -1.374
H25 0.942 2.628 0.293
H26 2.809 2.082 -1.098
H27 2.762 0.342 -2.843
H28 1.031 0.121 -2.622
H29 1.645 1.654 -3.225
H30 2.575 0.716 0.851
H31 3.170 -0.307 -0.445
H32 1.415 -1.436 0.860
H33 0.894 -1.220 -0.798

SMILES: CC(C)(C)[C@@H]1CC[C@H](C)CC1

atom x y z
C1 3.067 -2.670 -0.524
C2 3.267 -1.464 0.012
O3 2.372 -0.460 0.149
C4 1.071 -0.722 -0.365
C5 0.245 0.502 -0.169
C6 -0.924 0.497 0.466
C7 -1.772 1.714 0.645
C8 -3.181 1.514 0.153
O9 -3.663 0.476 -0.213
O10 -3.877 2.669 0.188
H11 2.121 -2.995 -0.925
H12 3.896 -3.358 -0.553
H13 4.227 -1.168 0.410
H14 1.156 -0.968 -1.428
H15 0.630 -1.576 0.154
H16 0.638 1.421 -0.589
H17 -1.310 -0.428 0.876
H18 -1.850 1.983 1.702
H19 -1.346 2.578 0.137
H20 -4.766 2.458 -0.124

SMILES: C=COC/C=C/CC(=O)O

atom x y z
N1 -0.749 2.036 -0.270
C2 0.597 1.484 -0.409
C3 0.523 -0.029 -0.529
C4 -0.107 -0.698 0.676
Br5 1.078 -0.525 2.232
C6 -0.345 -2.182 0.510
Cl7 -1.599 -2.470 -0.736
H8 -1.247 1.978 -1.149
H9 -0.710 3.015 -0.020
H10 1.164 1.751 0.482
H11 1.144 1.877 -1.272
H12 -0.092 -0.288 -1.395
H13 1.518 -0.445 -0.699
H14 -1.019 -0.184 0.965
H15 0.557 -2.695 0.187
H16 -0.712 -2.625 1.428

SMILES: NCC[C@H](Br)CCl